Conformers, calculated (isolated molecules, atoms numbered as in the SMILES, hydrogens last, from a machine-learned potential, ±0.004 eV):

CC(C)(C)/C=C\[C@@H]1C[C@H]1Cl:

conformer	shape	energy above the lowest (eV)
1	C1-C2-C5-C6 0°; C5-C6-C7-C8 -155°	0.000
2	C1-C2-C5-C6 146°; C5-C6-C7-C8 152°	0.020

CC(C)(C)/C=C/[C@@H]1C[C@H]1c1cccs1:

conformer	shape	energy above the lowest (eV)
1	C1-C2-C5-C6 120°; C5-C6-C7-C8 -148°; C8-C9-C10-C11 -32°	0.000
2	C1-C2-C5-C6 121°; C5-C6-C7-C8 -145°; C8-C9-C10-C11 122°	0.013
3	C1-C2-C5-C6 119°; C5-C6-C7-C8 94°; C8-C9-C10-C11 -32°	0.049
4	C1-C2-C5-C6 124°; C5-C6-C7-C8 30°; C8-C9-C10-C11 9°	0.072
5	C1-C2-C5-C6 1°; C5-C6-C7-C8 30°; C8-C9-C10-C11 126°	0.087